Bonds broken and formed (calculated, gas phase, 298.15 K, bond dissociation enthalpies in kJ/mol, machine-learned potential, ±2 kJ/mol)

Cc1nc(O)c[nH]1 + ClCl → Oc1c[nH]c(Cl)n1 + CCl
Broken: C-C in Cc1nc(O)c[nH]1 462.6, Cl-Cl in ClCl 242.0
Formed: C-Cl in Oc1c[nH]c(Cl)n1 416.0, C-Cl in CCl 349.7
ΔH = 704.6 - 765.7 = -61.1 kJ/mol